# Computed electron affinities of radicals (gas phase, 298.15 K, ±1.9 kJ/mol)

| radical | anion | electron affinity (kJ/mol) |
| --- | --- | --- |
| C1C[N]CCNC1 | C1C[N-]CCNC1 | 87.0 |
| NC1CO[C](C(=O)O)C1 | NC1CO[C-](C(=O)O)C1 | 117.3 |
| NC(=O)[CH]NCS | NC(=O)[CH-]NCS | 124.7 |
| [O]Nc1ccncc1 | [O-]Nc1ccncc1 | 149.6 |
| O[N]c1ccncc1 | O[N-]c1ccncc1 | 184.0 |
| CC(C)(C#N)[CH]C#N | CC(C)(C#N)[CH-]C#N | 205.1 |
| N=CCCC[O] | N=CCCC[O-] | 214.0 |
| NC(=O)CNC[S] | NC(=O)CNC[S-] | 237.9 |
| [NH]C(=O)CNCS | [NH-]C(=O)CNCS | 304.6 |
| NC1COC(C([O])=O)C1 | NC1COC(C(=O)[O-])C1 | 361.4 |
| COc1ncnc([O])n1 | COc1ncnc([O-])n1 | 393.7 |
| [O]P(=O)(O)OCC(O)O | O=P([O-])(O)OCC(O)O | 475.6 |